# Calculated deprotonation enthalpies of CC(=O)c1cocc1C1CC1 (isolated molecules, 298.15 K, ±0.5 kcal/mol)

ion formed: atom; deprotonation enthalpy (kcal/mol)
[CH2-]C(=O)c1cocc1C1CC1: C; 362.3